Deprotonation enthalpies of C=CC(F)(B(O)O)C(C)(CF)c1ncnc(C=NO)n1, calculated (isolated molecules, 298.15 K, ±0.7 kcal/mol)

ion formed,atom,deprotonation enthalpy (kcal/mol)
C=CC(F)(B(O)O)C(C)(CF)c1ncnc(C=N[O-])n1,O,328.6
C=CC(F)(B([O-])O)C(C)(CF)c1ncnc(C=NO)n1,O,337.4